# Computed bonds broken and formed (isolated molecules, 298.15 K, bond dissociation enthalpies in kcal/mol, ±0.5 kcal/mol)

N#CC(O)=CC(=O)CC(=O)O + Cl → O=C(O)Cl + CC(=O)C=C(O)C#N; broken C-C in N#CC(O)=CC(=O)CC(=O)O 83.2, Cl-H in Cl 103.0; formed C-Cl in O=C(O)Cl 84.1, C-H in CC(=O)C=C(O)C#N 96.0; ΔH 186.2 - 180.1 = 6.1 kcal/mol

N#CCC(O)=CC(=O)CF + Cl → N#CC(Cl)C(O)=CC(=O)CF + [H][H]; broken C-H in N#CCC(O)=CC(=O)CF 84.8, Cl-H in Cl 103.0; formed C-Cl in N#CC(Cl)C(O)=CC(=O)CF 59.4, H-H in [H][H] 104.1; ΔH 187.8 - 163.5 = 24.3 kcal/mol